Enthalpies of homolysis (computed, gas phase, 298.15 K, machine-learned potential, ±0.6 kcal/mol)

CSc1cccc(CCC(C)(C)C)c1

| bond | radicals formed | enthalpy of homolysis (kcal/mol) |
| --- | --- | --- |
| C-H | CSc1cc[c]c(CCC(C)(C)C)c1 + hydrogen atom, [H] | 113.2 |
| C-H | CSc1[c]ccc(CCC(C)(C)C)c1 + hydrogen atom, [H] | 112.4 |
| C-H | CSc1c[c]cc(CCC(C)(C)C)c1 + hydrogen atom, [H] | 112.2 |
| C-H | CSc1[c]c(CCC(C)(C)C)ccc1 + hydrogen atom, [H] | 112.0 |
| C-C | CSc1c[c]ccc1 + [CH2]CC(C)(C)C | 102.3 |
| C-H | [CH2]C(C)(C)CCc1cccc(SC)c1 + hydrogen atom, [H] | 101.9 |
| C-H | CSc1cccc(C[CH]C(C)(C)C)c1 + hydrogen atom, [H] | 99.7 |
| C-H | [CH2]Sc1cccc(CCC(C)(C)C)c1 + hydrogen atom, [H] | 93.8 |
| C-H | CSc1cccc([CH]CC(C)(C)C)c1 + hydrogen atom, [H] | 88.5 |
| C-C | CSc1cccc(CC[C](C)C)c1 + methyl radical, [CH3] | 86.8 |
| C-C | [CH2]Cc1cccc(SC)c1 + tert-butyl radical, C[C](C)C | 86.5 |
| C-S | C[S] + CC(C)(C)CCc1c[c]ccc1 | 86.3 |
| C-C | [CH2]c1cccc(SC)c1 + [CH2]C(C)(C)C | 77.2 |
| C-S | methyl radical, [CH3] + CC(C)(C)CCc1cccc([S])c1 | 67.0 |

CSc1cccc(CCC(F)(F)F)c1

| bond | radicals formed | enthalpy of homolysis (kcal/mol) |
| --- | --- | --- |
| C-F | CSc1cccc(CC[C](F)F)c1 + fluorine atom, [F] | 127.6 |
| C-H | CSc1cc[c]c(CCC(F)(F)F)c1 + hydrogen atom, [H] | 113.4 |
| C-H | CSc1[c]ccc(CCC(F)(F)F)c1 + hydrogen atom, [H] | 112.5 |
| C-H | CSc1c[c]cc(CCC(F)(F)F)c1 + hydrogen atom, [H] | 112.5 |
| C-H | CSc1[c]c(CCC(F)(F)F)ccc1 + hydrogen atom, [H] | 112.2 |
| C-C | CSc1c[c]ccc1 + [CH2]CC(F)(F)F | 103.4 |
| C-H | CSc1cccc(C[CH]C(F)(F)F)c1 + hydrogen atom, [H] | 102.4 |
| C-C | [CH2]Cc1cccc(SC)c1 + F[C](F)F | 101.9 |
| C-H | [CH2]Sc1cccc(CCC(F)(F)F)c1 + hydrogen atom, [H] | 94.1 |
| C-H | CSc1cccc([CH]CC(F)(F)F)c1 + hydrogen atom, [H] | 90.0 |
| C-S | C[S] + FC(F)(F)CCc1c[c]ccc1 | 86.5 |
| C-C | [CH2]c1cccc(SC)c1 + [CH2]C(F)(F)F | 80.9 |
| C-S | methyl radical, [CH3] + FC(F)(F)CCc1cccc([S])c1 | 67.7 |

CSc1cccc(CCC(N)=O)c1

| bond | radicals formed | enthalpy of homolysis (kcal/mol) |
| --- | --- | --- |
| C-H | CSc1[c]ccc(CCC(N)=O)c1 + hydrogen atom, [H] | 113.4 |
| C-H | CSc1cc[c]c(CCC(N)=O)c1 + hydrogen atom, [H] | 113.0 |
| C-H | CSc1[c]c(CCC(N)=O)ccc1 + hydrogen atom, [H] | 112.7 |
| N-H | CSc1cccc(CCC([NH])=O)c1 + hydrogen atom, [H] | 112.6 |
| C-H | CSc1c[c]cc(CCC(N)=O)c1 + hydrogen atom, [H] | 112.4 |
| C-C | CSc1c[c]ccc1 + [CH2]CC(N)=O | 104.4 |
| C-N | CSc1cccc(CC[C]=O)c1 + amino radical, [NH2] | 99.8 |
| C-H | CSc1cccc(C[CH]C(N)=O)c1 + hydrogen atom, [H] | 94.6 |
| C-H | [CH2]Sc1cccc(CCC(N)=O)c1 + hydrogen atom, [H] | 94.5 |
| C-C | [CH2]Cc1cccc(SC)c1 + N[C]=O | 89.2 |
| C-H | CSc1cccc([CH]CC(N)=O)c1 + hydrogen atom, [H] | 88.8 |
| C-S | C[S] + NC(=O)CCc1c[c]ccc1 | 87.1 |
| C-C | [CH2]c1cccc(SC)c1 + [CH2]C(N)=O | 75.8 |
| C-S | methyl radical, [CH3] + NC(=O)CCc1cccc([S])c1 | 67.5 |